Relaxed molecules: calculated positions (Å); atoms in no particular order

atom  x (Å)  y (Å)  z (Å)
H1    -0.04  -2.73  3.29
C2    1.55   2.41   -0.62
C3    0.60   1.31   -0.71
H4    -0.95  -1.29  -1.76
H5    2.39   2.25   -1.30
C6    -1.14  -0.70  -0.86
H7    1.94   2.50   0.39
H8    1.08   3.36   -0.88
S9    -1.01  -3.35  2.60
C10   -1.01  -2.29  1.29
C11   -0.19  0.41   -0.78
H12   -2.15  -0.31  -0.96
C13   -1.08  -1.58  0.31

Bonds of each atom but hydrogen, with their lengths:
C2: C3 1.46, H5 1.09, H7 1.09, H8 1.09
C3: C2 1.46, C11 1.20
C6: H4 1.09, C11 1.46, H12 1.09, C13 1.47
S9: H1 1.34, C10 1.69
C10: S9 1.69, C13 1.21
C11: C3 1.20, C6 1.46
C13: C6 1.47, C10 1.21

Triple bonds: C3#C11, C10#C13

SMILES: CC#CCC#CS

Atoms in the order of the SMILES: C2, C3, C11, C6, C13, C10, S9


atom  x (Å)  y (Å)  z (Å)
H1    0.89   -0.67  1.90
C2    -0.31  0.86   0.97
C3    -2.16  0.61   -0.81
H4    -0.86  -0.62  -2.14
H5    -0.19  1.86   0.57
H6    2.16   -2.15  0.30
H7    1.40   0.97   2.24
C8    2.03   -1.40  -0.48
H9    -0.19  1.04   -1.77
H10   2.80   -1.56  -1.24
H11   -1.19  -1.03  0.31
C12   -1.05  0.00   -0.01
C13   1.02   0.32   1.46
C14   -0.87  0.24   -1.48
H15   -2.36  1.66   -0.64
Br16  -1.45  1.12   2.56
H17   1.05   -1.50  -0.94
S18   2.30   0.25   0.19
H19   -3.03  0.00   -1.01

Bonds of each atom but hydrogen, with their lengths:
C2: H5 1.08, C12 1.50, C13 1.52, Br16 1.97
C3: C12 1.50, C14 1.50, H15 1.08, H19 1.08
C8: H6 1.09, H10 1.09, H17 1.09, S18 1.80
C12: C2 1.50, C3 1.50, H11 1.09, C14 1.50
C13: H1 1.09, C2 1.52, H7 1.08, S18 1.80
C14: C3 1.50, H4 1.08, H9 1.09, C12 1.50
Br16: C2 1.97
S18: C8 1.80, C13 1.80

C2 [C@H]: H5, Br16, C12 anticlockwise seen from C13

SMILES: CSC[C@H](Br)C1CC1

Atoms in the order of the SMILES: C8, S18, C13, C2, Br16, C12, C14, C3


atom  x (Å)  y (Å)  z (Å)
C1    -0.84  3.92   -0.85
C2    0.57   0.96   -2.16
C3    -0.86  2.85   -1.40
C4    -0.84  1.54   -2.06
C5    -0.46  -2.31  0.63
C6    -1.13  -1.78  1.73
O7    2.99   -0.49  -1.82
C8    0.42   -0.12  0.12
H9    -1.55  -0.02  2.88
C10   -1.02  -0.43  2.03
C11   -0.25  0.39   1.22
O12   3.42   0.60   0.08
F13   -2.88  -2.04  3.29
H14   -0.84  4.86   -0.37
H15   -1.49  0.86   -1.51
C16   0.31   -1.49  -0.17
H17   4.27   0.17   -0.06
H18   1.31   1.76   -0.30
H19   1.20   1.61   -2.77
C20   1.23   0.79   -0.79
H21   0.83   -1.90  -1.02
C22   2.62   0.23   -0.93
C23   -1.92  -2.69  2.62
H24   0.53   -0.01  -2.65
H25   -0.18  1.45   1.44
F26   -1.14  -3.28  3.55
F27   -2.51  -3.67  1.93
H28   -1.26  1.64   -3.07
H29   -0.54  -3.37  0.41

Bonds of each atom but hydrogen, with their lengths:
C1: C3 1.20, H14 1.06
C2: C4 1.53, H19 1.09, C20 1.53, H24 1.09
C3: C1 1.20, C4 1.47
C4: C2 1.53, C3 1.47, H15 1.09, H28 1.10
C5: C6 1.39, C16 1.38, H29 1.09
C6: C5 1.39, C10 1.39, C23 1.50
O7: C22 1.20
C8: C11 1.39, C16 1.40, C20 1.52
C10: C6 1.39, H9 1.08, C11 1.39
C11: C8 1.39, C10 1.39, H25 1.08
O12: H17 0.96, C22 1.34
F13: C23 1.34
C16: C5 1.38, C8 1.40, H21 1.08
C20: C2 1.53, C8 1.52, H18 1.09, C22 1.51
C22: O7 1.20, O12 1.34, C20 1.51
C23: C6 1.50, F13 1.34, F26 1.35, F27 1.34
F26: C23 1.35
F27: C23 1.34

Double bond: O7=C22
Triple bond: C1#C3
Aromatic bonds: C5:C6, C5:C16, C6:C10, C8:C11, C8:C16, C10:C11

C20 [C@H]: H18, C22, C8 anticlockwise seen from C2

SMILES: C#CCC[C@H](C(=O)O)c1ccc(C(F)(F)F)cc1

Atoms in the order of the SMILES: C1, C3, C4, C2, C20, C22, O7, O12, C8, C11, C10, C6, C23, F13, F26, F27, C5, C16


atom  x (Å)  y (Å)  z (Å)
F1    0.77   -0.37  2.92
H2    2.05   0.73   -3.90
C3    0.62   0.37   -2.17
H4    1.15   0.03   0.42
C5    -0.29  0.14   -1.11
C6    0.10   -0.02  0.17
C7    -0.85  -0.25  1.24
C8    -0.51  -0.41  2.52
H9    -1.19  -0.58  3.34
C10   1.38   0.56   -3.10
H11   -1.34  0.09   -1.36
H12   -1.90  -0.29  1.01

Bonds of each atom but hydrogen, with their lengths:
F1: C8 1.34
C3: C5 1.42, C10 1.22
C5: C3 1.42, C6 1.35, H11 1.08
C6: H4 1.08, C5 1.35, C7 1.45
C7: C6 1.45, C8 1.33, H12 1.08
C8: F1 1.34, C7 1.33, H9 1.08
C10: H2 1.06, C3 1.22

Double bonds: C5=C6, C7=C8
Triple bond: C3#C10

C5=C6 E: C3 and C7 on opposite sides
C7=C8 Z: C6 and F1 on the same side

SMILES: C#C/C=C/C=C\F

Atoms in the order of the SMILES: C10, C3, C5, C6, C7, C8, F1